**Bond strengths of CC#CCO, computed (gas phase, 298.15 K, from a machine-learned potential, ±1.7 kJ/mol)**

bond,radicals formed,bond dissociation enthalpy (kJ/mol)
C-O,[CH2]C#CC + hydroxyl radical ([OH]),337.3
C-H,CC#C[CH]O + hydrogen atom ([H]),350.2
C-H,[CH2]C#CCO + hydrogen atom ([H]),381.4
O-H,CC#CC[O] + hydrogen atom ([H]),443.3
C-C,[C]#CC + [CH2]O,498.5
C-C,methyl radical ([CH3]) + [C]#CCO,526.4